## Bonds broken and formed, computed (isolated molecules, 298.15 K, bond dissociation enthalpies in kJ/mol, ±2 kJ/mol)

O=C(O)c1nccnc1S + C (methane) -> CC(=O)O (acetic acid) + Sc1cnccn1; broken C-C in O=C(O)c1nccnc1S 421.5, C-H in C (methane) 438.0; formed C-C in CC(=O)O (acetic acid) 392.3, C-H in Sc1cnccn1 448.5; ΔH 859.5 - 840.8 = 18.7 kJ/mol